**Bond strengths, computed (isolated molecules, 298.15 K, from a machine-learned potential, ±2 kJ/mol)**

**CC(=O)NN1CCN(F)CC1**

bond	radicals formed	bond dissociation enthalpy (kJ/mol)
N-N	CC([NH])=O + FN1CC[N]CC1	298
F-N	CC(=O)NN1CC[N]CC1 + [F] (fluorine atom)	300
C-N	C[C]=O (acetyl radical) + [NH]N1CCN(F)CC1	320
N-H	CC(=O)[N]N1CCN(F)CC1 + [H] (hydrogen atom)	355
C-C	[CH3] (methyl radical) + O=[C]NN1CCN(F)CC1	367
C-H	CC(=O)NN1[CH]CN(F)CC1 + [H] (hydrogen atom)	397
C-H	CC(=O)NN1C[CH]N(F)CC1 + [H] (hydrogen atom)	408
C-H	[CH2]C(=O)NN1CCN(F)CC1 + [H] (hydrogen atom)	411

**CC(=O)NN1CCN(NC(C)=O)CC1**

bond	radicals formed	bond dissociation enthalpy (kJ/mol)
N-N	CC([NH])=O + CC(=O)NN1CC[N]CC1	302
C-N	C[C]=O (acetyl radical) + CC(=O)NN1CCN([NH])CC1	318
N-H	CC(=O)[N]N1CCN(NC(C)=O)CC1 + [H] (hydrogen atom)	361
C-C	[CH3] (methyl radical) + CC(=O)NN1CCN(N[C]=O)CC1	375
C-H	CC(=O)NN1[CH]CN(NC(C)=O)CC1 + [H] (hydrogen atom)	396
C-H	[CH2]C(=O)NN1CCN(NC(C)=O)CC1 + [H] (hydrogen atom)	411

**CC(=O)NN1CCN(OC(C)=O)CC1**

bond	radicals formed	bond dissociation enthalpy (kJ/mol)
N-O	CC(=O)NN1CC[N]CC1 + CC([O])=O	227
C-O	CC(=O)NN1CCN([O])CC1 + C[C]=O (acetyl radical)	278
N-N	CC([NH])=O + CC(=O)ON1CC[N]CC1	298
C-N	C[C]=O (acetyl radical) + CC(=O)ON1CCN([NH])CC1	315
N-H	CC(=O)[N]N1CCN(OC(C)=O)CC1 + [H] (hydrogen atom)	350
C-C	[CH3] (methyl radical) + CC(=O)ON1CCN(N[C]=O)CC1	364
C-C	CC(=O)NN1CCN(O[C]=O)CC1 + [CH3] (methyl radical)	384
C-H	CC(=O)NN1[CH]CN(OC(C)=O)CC1 + [H] (hydrogen atom)	397
C-H	CC(=O)NN1C[CH]N(OC(C)=O)CC1 + [H] (hydrogen atom)	399
C-H	[CH2]C(=O)NN1CCN(OC(C)=O)CC1 + [H] (hydrogen atom)	407
C-H	[CH2]C(=O)ON1CCN(NC(C)=O)CC1 + [H] (hydrogen atom)	408